Calculated bond lengths and angles of CC(=O)c1sncc1N(C)C (isolated molecules, atoms numbered as in the SMILES, hydrogens last)

bond: length (Å)
C1-C2: 1.510
C2=O3: 1.217
C2-C4: 1.473
C4:S5: 1.719
S5:N6: 1.632
N6:C7: 1.317
C7:C8: 1.431
C8-N9: 1.382
N9-C10: 1.456
N9-C11: 1.450
C8:C4: 1.398

angle: value (degrees)
C1-C2-O3: 120.9
C1-C2-C4: 116.8
O3-C2-C4: 122.2
C2-C4-S5: 120.1
C2-C4-C8: 131.1
S5-C4-C8: 108.2
C4-S5-N6: 96.0
S5-N6-C7: 109.6
N6-C7-C8: 117.2
C7-C8-N9: 123.4
C7-C8-C4: 108.9
N9-C8-C4: 127.7
C8-N9-C10: 117.7
C8-N9-C11: 115.9